Bonds broken and formed (calculated, gas phase, 298.15 K, bond dissociation enthalpies in kJ/mol, machine-learned potential, ±2 kJ/mol)

Cc1ccc(C(C)CO)cc1 + hydrogen fluoride (F) -> Cc1ccc(F)cc1 + 1-propanol (CCCO)
Broken: C-C in Cc1ccc(C(C)CO)cc1 430, F-H in hydrogen fluoride (F) 570
Formed: C-F in Cc1ccc(F)cc1 530, C-H in 1-propanol (CCCO) 414
ΔH = 1000 - 944 = 56 kJ/mol